Calculated positions (Å), a relaxed molecule. Atoms in no particular order

{"atoms": ["C", "H", "C", "C", "H", "H", "H", "H", "H", "O", "C", "O", "C", "N", "C", "H", "C", "C", "C", "H", "H", "H", "H", "H", "H", "H", "H", "C", "O"],
 "positions": [[0.415, -0.545, 1.377], [1.218, 1.446, 3.865], [-1.29, -1.17, -0.135], [-0.827, 0.743, -1.713], [1.527, 0.361, -5.442], [1.464, -1.469, -3.88], [0.366, -2.409, -1.885], [0.82, 1.833, -5.141], [-0.057, 1.581, 5.096], [-0.346, -1.592, 0.853], [0.816, -0.848, -3.275], [-0.366, 0.381, 2.1], [0.196, -1.374, -2.154], [1.278, 1.034, -4.736], [0.723, 0.931, 4.688], [-1.981, -0.443, 0.299], [-0.838, -0.14, 3.319], [-0.215, 1.28, -2.84], [-0.638, -0.589, -1.356], [1.445, 0.704, 5.466], [-1.846, -2.072, -0.382], [-1.458, 1.372, -1.099], [-0.371, 2.319, -3.099], [-1.585, 0.577, 3.666], [-1.278, -1.125, 3.172], [1.156, -1.012, 2.023], [0.891, 0.037, 0.587], [0.613, 0.489, -3.635], [0.171, -0.303, 4.266]]}

Bonds of each atom but hydrogen, with their lengths:
C1: O10 1.396, O12 1.411, H26 1.088, H27 1.091
C3: O10 1.430, H16 1.093, C19 1.501, H21 1.088
C4: C18 1.390, C19 1.392, H22 1.082
O10: C1 1.396, C3 1.430
C11: H6 1.082, C13 1.385, C28 1.399
O12: C1 1.411, C17 1.407
C13: H7 1.083, C11 1.385, C19 1.396
N14: H5 1.007, H8 1.006, C28 1.397
C15: H2 1.090, H9 1.094, H20 1.085, O29 1.416
C17: O12 1.407, H24 1.092, H25 1.089, O29 1.393
C18: C4 1.390, H23 1.082, C28 1.394
C19: C3 1.501, C4 1.392, C13 1.396
C28: C11 1.399, N14 1.397, C18 1.394
O29: C15 1.416, C17 1.393

Aromatic bonds: C4:C18, C4:C19, C11:C13, C11:C28, C13:C19, C18:C28

SMILES: COCOCOCc1ccc(N)cc1

Atoms in the order of the SMILES: C15, O29, C17, O12, C1, O10, C3, C19, C4, C18, C28, N14, C11, C13